Electron affinities of radicals, calculated (gas phase, 298.15 K, from a machine-learned potential, ±0.5 kcal/mol):

| radical | anion | electron affinity (kcal/mol) |
| --- | --- | --- |
| O=C([CH]Cc1ccccn1)c1nccc2ccccc12 | O=C([CH-]Cc1ccccn1)c1nccc2ccccc12 | 53.6 |
| [O]B(O)Cc1cnno1 | [O-]B(O)Cc1cnno1 | 88.2 |
| C=CCC([NH])(O)C#CC | C=CCC([NH-])(O)C#CC | 40.3 |
| C=CCC(N)([O])C#CC | C=CCC(N)([O-])C#CC | 56.2 |
| [O]C(=O)c1ccc2c([N+](=O)[O-])c[nH]c2c1 | O=C([O-])c1ccc2c([N+](=O)[O-])c[nH]c2c1 | 89.6 |
| O=C(O)c1ccc2c(c1)[N]C=C2[N+](=O)[O-] | O=C(O)c1ccc2c([N+](=O)[O-])c[n-]c2c1 | 89.9 |
| [O]B(O)c1nccnn1 | [O-]B(O)c1nccnn1 | 78.4 |
| [CH2]S(=O)(=O)c1cccc(OCC)c1 | [CH2-]S(=O)(=O)c1cccc(OCC)c1 | 54.6 |
| Cc1ccc([C](C=O)CP(C)C)cc1 | Cc1ccc([C-](C=O)CP(C)C)cc1 | 45.1 |
| [NH]Cc1cnc(Cl)cn1 | [NH-]Cc1cnc(Cl)cn1 | 34.7 |